Computed positions (Å) and forces (eV/Å, ±0.009), a distorted molecule. Atoms in the order of the SMILES, hydrogens last

# N=C(O)C[N+](=O)[O-]

Energy above the relaxed shape: 2.332 eV

{"atoms": ["N", "C", "O", "C", "N", "O", "O", "H", "H", "H", "H"],
 "positions": [[-1.177, 0.187, -1.727], [-0.319, -0.115, -0.931], [0.396, -1.437, -0.838], [0.039, 0.755, 0.175], [0.327, 0.114, 1.573], [-0.328, 0.692, 2.456], [1.014, -0.78, 1.614], [-1.471, -0.464, -2.354], [0.784, -1.583, -0.119], [1.145, 1.213, -0.07], [-0.526, 1.563, 0.248]],
 "forces": [[-1.099, 2.742, 0.158], [2.978, -4.699, 2.982], [-6.976, 3.944, -11.013], [6.984, -0.763, 0.074], [-6.622, 6.918, -2.071], [1.117, -0.911, 0.084], [4.601, -5.655, 1.431], [-0.624, -2.328, -2.363], [4.952, -1.198, 9.464], [-2.395, -1.15, 0.469], [-2.917, 3.1, 0.784]]}